Computed bonds broken and formed (gas phase, 298.15 K, bond dissociation enthalpies in kJ/mol, machine-learned potential, ±3 kJ/mol):

CC(C)c1cccc2ccc(Br)cc12 + hydrogen chloride, Cl -> CC(C)c1cccc2ccc(Cl)cc12 + hydrogen bromide, Br; broken C-Br in CC(C)c1cccc2ccc(Br)cc12 344.7, Cl-H in hydrogen chloride, Cl 431.1; formed C-Cl in CC(C)c1cccc2ccc(Cl)cc12 406.4, Br-H in hydrogen bromide, Br 364.7; ΔH 775.8 - 771.1 = 4.7 kJ/mol